## Effects of one substituent, calculated (gas phase, 298.15 K, from a machine-learned potential, ±0.02 eV)

### Bond dissociation enthalpy

substituent: molecule, product, bond dissociation enthalpy (eV)
- carboxy: COC(=O)c1cccc2ccc(C(=O)O)cc12, COC(=O)c1cccc2c[c]c(C(=O)O)cc12 + [H], 4.971
- bromo: COC(=O)c1cccc2ccc(Br)cc12, COC(=O)c1cccc2c[c]c(Br)cc12 + [H], 4.953
- formyl: COC(=O)c1cccc2ccc(C=O)cc12, COC(=O)c1cccc2c[c]c(C=O)cc12 + [H], 4.995
- hydroxy: COC(=O)c1cccc2ccc(O)cc12, COC(=O)c1cccc2c[c]c(O)cc12 + [H], 4.975
- acetyl: COC(=O)c1cccc2ccc(C(C)=O)cc12, COC(=O)c1cccc2c[c]c(C(C)=O)cc12 + [H], 4.944
- H: COC(=O)c1cccc2ccccc12, COC(=O)c1cccc2c[c]ccc12 + [H], 4.892
- cyano: COC(=O)c1cccc2ccc(C#N)cc12, COC(=O)c1cccc2c[c]c(C#N)cc12 + [H], 4.975
- mercapto: COC(=O)c1cccc2ccc(S)cc12, COC(=O)c1cccc2c[c]c(S)cc12 + [H], 4.918
- chloro: COC(=O)c1cccc2ccc(Cl)cc12, COC(=O)c1cccc2c[c]c(Cl)cc12 + [H], 4.970
- methylsulfonyl: COC(=O)c1cccc2ccc(S(C)(=O)=O)cc12, COC(=O)c1cccc2c[c]c(S(C)(=O)=O)cc12 + [H], 4.979
- cyclopropyl: COC(=O)c1cccc2ccc(C3CC3)cc12, COC(=O)c1cccc2c[c]c(C3CC3)cc12 + [H], 4.861
- methyl: COC(=O)c1cccc2ccc(C)cc12, COC(=O)c1cccc2c[c]c(C)cc12 + [H], 4.884
- acetoxy: COC(=O)c1cccc2ccc(OC(C)=O)cc12, COC(=O)c1cccc2c[c]c(OC(C)=O)cc12 + [H], 4.949
- ethyl: CCc1ccc2cccc(C(=O)OC)c2c1, CCc1[c]cc2cccc(C(=O)OC)c2c1 + [H], 4.880
- ethynyl: C#Cc1ccc2cccc(C(=O)OC)c2c1, C#Cc1[c]cc2cccc(C(=O)OC)c2c1 + [H], 4.948
- aminomethyl: COC(=O)c1cccc2ccc(CN)cc12, COC(=O)c1cccc2c[c]c(CN)cc12 + [H], 4.891
- dimethylamino: COC(=O)c1cccc2ccc(N(C)C)cc12, COC(=O)c1cccc2c[c]c(N(C)C)cc12 + [H], 4.811
- amino: COC(=O)c1cccc2ccc(N)cc12, COC(=O)c1cccc2c[c]c(N)cc12 + [H], 4.908
- trifluoromethyl: COC(=O)c1cccc2ccc(C(F)(F)F)cc12, COC(=O)c1cccc2c[c]c(C(F)(F)F)cc12 + [H], 4.957
- nitro: COC(=O)c1cccc2ccc([N+](=O)[O-])cc12, COC(=O)c1cccc2c[c]c([N+](=O)[O-])cc12 + [H], 5.015
- fluoro: COC(=O)c1cccc2ccc(F)cc12, COC(=O)c1cccc2c[c]c(F)cc12 + [H], 4.997
- methoxy: COC(=O)c1cccc2ccc(OC)cc12, COC(=O)c1cccc2c[c]c(OC)cc12 + [H], 4.974
- methylthio: COC(=O)c1cccc2ccc(SC)cc12, COC(=O)c1cccc2c[c]c(SC)cc12 + [H], 4.920
- isopropyl: COC(=O)c1cccc2ccc(C(C)C)cc12, COC(=O)c1cccc2c[c]c(C(C)C)cc12 + [H], 4.858
- acetamido: COC(=O)c1cccc2ccc(NC(C)=O)cc12, COC(=O)c1cccc2c[c]c(NC(C)=O)cc12 + [H], 4.917
- methoxycarbonyl: COC(=O)c1ccc2cccc(C(=O)OC)c2c1, COC(=O)c1[c]cc2cccc(C(=O)OC)c2c1 + [H], 4.965
- tert-butyl: COC(=O)c1cccc2ccc(C(C)(C)C)cc12, COC(=O)c1cccc2c[c]c(C(C)(C)C)cc12 + [H], 4.832
- hydroxymethyl: COC(=O)c1cccc2ccc(CO)cc12, COC(=O)c1cccc2c[c]c(CO)cc12 + [H], 4.925
- vinyl: C=Cc1ccc2cccc(C(=O)OC)c2c1, C=Cc1[c]cc2cccc(C(=O)OC)c2c1 + [H], 4.867
- carbamoyl: COC(=O)c1cccc2ccc(C(N)=O)cc12, COC(=O)c1cccc2c[c]c(C(N)=O)cc12 + [H], 4.909

- vinyl: C=Cc1ccc(C2CC2)cc1, C=Cc1c[c]c(C2CC2)cc1 + [H], 4.861
- acetoxy: CC(=O)Oc1ccc(C2CC2)cc1, CC(=O)Oc1c[c]c(C2CC2)cc1 + [H], 4.901
- trifluoromethyl: FC(F)(F)c1ccc(C2CC2)cc1, FC(F)(F)c1c[c]c(C2CC2)cc1 + [H], 4.884
- hydroxy: Oc1ccc(C2CC2)cc1, Oc1c[c]c(C2CC2)cc1 + [H], 4.861
- dimethylamino: CN(C)c1ccc(C2CC2)cc1, CN(C)c1c[c]c(C2CC2)cc1 + [H], 4.841
- dimethylphosphino: CP(C)c1ccc(C2CC2)cc1, CP(C)c1c[c]c(C2CC2)cc1 + [H], 4.852
- methylthio: CSc1ccc(C2CC2)cc1, CSc1c[c]c(C2CC2)cc1 + [H], 4.849
- hydroxymethyl: OCc1ccc(C2CC2)cc1, OCc1c[c]c(C2CC2)cc1 + [H], 4.860
- tert-butyl: CC(C)(C)c1ccc(C2CC2)cc1, CC(C)(C)c1c[c]c(C2CC2)cc1 + [H], 4.876
- cyclopropyl: c1cc(C2CC2)ccc1C1CC1, [c]1cc(C2CC2)ccc1C1CC1 + [H], 4.850
- phenyl: c1ccc(-c2ccc(C3CC3)cc2)cc1, [c]1cc(-c2ccccc2)ccc1C1CC1 + [H], 4.856
- fluoro: Fc1ccc(C2CC2)cc1, Fc1c[c]c(C2CC2)cc1 + [H], 4.872

### Deprotonation enthalpy

substituent: molecule, product, deprotonation enthalpy (eV)
- H: COC(=O)C1C=CC1, COC(=O)[C-]1C=CC1, 15.900
- dimethylamino: COC(=O)C1C=C(N(C)C)C1, COC(=O)[C-]1C=C(N(C)C)C1, 16.204
- 4-fluorophenyl: COC(=O)C1C=C(c2ccc(F)cc2)C1, COC(=O)[C-]1C=C(c2ccc(F)cc2)C1, 15.403
- 4-chlorophenyl: COC(=O)C1C=C(c2ccc(Cl)cc2)C1, COC(=O)[C-]1C=C(c2ccc(Cl)cc2)C1, 15.289
- phenoxy: COC(=O)C1C=C(Oc2ccccc2)C1, COC(=O)[C-]1C=C(Oc2ccccc2)C1, 15.946
- 2-furyl: COC(=O)C1C=C(c2ccco2)C1, COC(=O)[C-]1C=C(c2ccco2)C1, 15.498